# Conformers of C[C@@]1(C(=O)[C@H](CCO)CC(=O)c2ccc(C(N)=O)nn2)CO1 (calculated, isolated molecules, atoms numbered as in the SMILES, hydrogens last, machine-learned potential, ±0.4 kJ/mol)

| conformer | shape | relative energy (kJ/mol) |
| --- | --- | --- |
| 1 | C1-C2-C3-O4 28°; C2-C3-C5-C6 -146°; C3-C5-C6-C7 67°; C5-C6-C7-O8 180°; C6-C7-O8-H31 65° | 0.00 |
| 2 | C1-C2-C3-O4 70°; C2-C3-C5-C6 90°; C3-C5-C6-C7 51°; C5-C6-C7-O8 50°; C6-C7-O8-H31 -78°; hydrogen bond O8-H···O4 2.15 Å | 4.92 |
| 3 | C1-C2-C3-O4 26°; C2-C3-C5-C6 -157°; C3-C5-C6-C7 70°; C5-C6-C7-O8 179°; C6-C7-O8-H31 -61° | 6.01 |
| 4 | C1-C2-C3-O4 52°; C2-C3-C5-C6 -83°; C3-C5-C6-C7 -57°; C5-C6-C7-O8 -176°; C6-C7-O8-H31 -62° | 9.53 |
| 5 | C1-C2-C3-O4 -159°; C2-C3-C5-C6 -158°; C3-C5-C6-C7 79°; C5-C6-C7-O8 -48°; C6-C7-O8-H31 -55° | 13.58 |